Calculated bond strengths of COCCC(C#N)CN (isolated molecules, 298.15 K, ±0.5 kcal/mol)

bond,radicals formed,bond dissociation enthalpy (kcal/mol)
C-C,COCC[CH]C#N + [CH2]N,74.9
C-C,[CH2]COC + N#C[CH]CN,83.0
C-O,[CH3] + N#CC(CN)CC[O],84.1
C-O,C[O] + [CH2]CC(C#N)CN,86.0
C-N,[CH2]C(C#N)CCOC + [NH2],86.5
C-C,[CH2]OC + [CH2]C(C#N)CN,87.8
C-H,COCC[C](C#N)CN + [H],89.8
C-H,COCCC(C#N)[CH]N + [H],91.3
C-H,CO[CH]CC(C#N)CN + [H],94.8
C-H,[CH2]OCCC(C#N)CN + [H],96.0
C-H,COC[CH]C(C#N)CN + [H],100.5
N-H,COCCC(C#N)C[NH] + [H],100.6
C-C,COCC[CH]CN + [C]#N,120.2